**Calculated length of the C-C bond by substituent (isolated molecules)**

| substituent | molecule | length of the C-C bond (Å) |
| --- | --- | --- |
| H | C#CCC=S | 1.506 |
| acetyl | C#CCC(=S)C(C)=O | 1.510 |
| methoxycarbonyl | C#CCC(=S)C(=O)OC | 1.510 |
| methoxy | C#CCC(=S)OC | 1.513 |
| ethynyl | C#CCC(=S)C#C | 1.518 |
| trimethylsilyl | C#CCC(=S)[Si](C)(C)C | 1.519 |